Distorted molecules, calculated positions (Å) and forces (eV/Å, ±0.009). Atoms in the order of the SMILES, hydrogens last

Cc1ccc([C@H](O)CC(=O)CB(O)O)cc1

Energy above the relaxed shape: 10.060 eV

31
positions, forces
C 3.727 2.484 -2.999 -0.242 -4.345 -1.758
C 2.791 1.982 -2.057 -1.150 -8.363 -0.938
C 2.319 2.510 -0.971 0.151 3.343 2.129
C 1.518 1.888 -0.001 2.607 11.439 1.022
C 1.095 0.797 -0.357 -7.733 -11.705 4.630
C 0.103 0.044 0.735 1.009 -3.620 -3.427
O 0.338 -1.393 1.197 4.856 0.425 -0.314
C -1.315 -0.036 0.453 -1.061 1.243 -10.124
C -2.299 -0.347 1.424 1.153 -15.935 -18.701
O -2.291 0.078 2.366 -1.495 11.425 22.689
C -2.811 -1.999 1.185 1.067 2.961 0.113
B -3.722 -2.585 2.192 -2.624 0.245 3.199
O -4.393 -3.800 2.022 2.926 2.235 -3.121
O -4.045 -1.825 3.383 -0.007 -2.069 -1.561
C 1.452 -0.108 -1.265 6.198 7.963 -4.375
C 2.413 0.522 -2.160 -2.208 1.525 2.208
H 4.599 2.706 -2.552 3.518 0.006 1.433
H 3.809 1.744 -3.843 0.270 1.263 0.662
H 3.418 3.370 -3.242 -1.895 5.018 -2.497
H 2.600 3.534 -0.949 -0.076 1.156 1.124
H 1.091 2.681 0.684 0.341 -1.887 -0.089
H 0.158 0.548 1.537 1.044 3.907 6.059
H 1.417 -1.602 1.423 -4.521 1.320 -1.000
H -1.705 0.929 -0.016 0.853 -0.519 0.580
H -1.400 -0.732 -0.713 -0.017 1.582 3.616
H -1.987 -2.631 0.950 1.382 -0.043 0.342
H -3.216 -1.949 0.249 -1.764 -0.038 -2.584
H -4.797 -3.989 2.797 -2.212 -1.095 3.644
H -3.574 -0.997 3.458 0.284 0.093 -0.226
H 1.226 -1.030 -1.340 -1.972 -6.179 -0.366
H 2.623 -0.016 -2.996 1.315 -1.353 -2.368

O=C1C=CC(=O)C(Cl)=C1

Energy above the relaxed shape: 1.770 eV

12
positions, forces
O -1.762 -1.669 1.138 -0.095 -0.103 0.045
C -0.960 -0.900 0.638 0.124 0.162 0.003
C -0.470 0.282 1.378 -0.675 -0.269 1.000
C 0.408 1.128 0.826 -1.460 -0.576 2.162
C 0.770 0.774 -0.444 8.028 7.652 -5.345
O 1.718 1.703 -1.040 -4.140 -4.036 2.651
C 0.431 -0.272 -1.279 -1.286 -2.009 -0.284
Cl 1.043 -0.499 -2.859 0.016 0.260 0.341
C -0.447 -1.122 -0.727 -0.557 -0.915 -0.218
H -0.861 0.415 2.377 -0.063 -0.078 0.005
H 0.785 1.999 1.342 0.167 -0.039 -0.410
H -0.814 -1.993 -1.250 -0.062 -0.049 0.050

N[C@H](O)/C=C\C(=O)Cc1ccccc1

Energy above the relaxed shape: 5.672 eV

27
positions, forces
N -2.968 -0.569 3.106 8.896 -2.395 2.170
C -2.315 -0.944 1.859 -6.716 0.907 1.096
O -3.114 -2.127 1.577 2.975 -1.091 -2.789
C -0.910 -1.007 1.918 7.668 -1.812 0.347
C 0.111 -1.158 0.920 -6.376 -0.290 -0.012
C -0.280 -1.412 -0.503 -5.063 0.076 -0.798
O -1.457 -1.801 -0.873 3.335 0.908 1.836
C 0.672 -1.115 -1.563 4.250 1.232 4.385
C 1.313 0.263 -1.487 -1.934 -0.043 1.821
C 2.560 0.620 -0.904 -1.735 -7.704 -3.580
C 2.946 1.865 -0.979 7.180 1.266 3.813
C 2.090 2.810 -1.161 -2.316 6.038 -3.105
C 0.735 2.494 -1.691 6.112 8.793 2.797
C 0.369 1.293 -1.662 -4.085 -3.953 -2.606
H -3.778 -0.190 3.116 -6.505 2.812 -0.395
H -2.706 -1.066 4.000 -0.459 0.760 -2.040
H -2.687 -0.217 1.114 0.665 0.014 0.148
H -2.664 -2.410 0.720 -1.207 -0.142 0.982
H -0.390 -1.104 2.948 -1.355 0.493 -1.445
H 1.102 -1.374 1.049 2.367 0.064 1.287
H 1.481 -1.758 -1.285 1.026 -0.865 0.166
H 0.442 -1.447 -2.449 -1.985 -1.152 -4.760
H 3.270 -0.240 -1.065 -0.352 0.943 1.236
H 4.065 2.087 -0.550 -2.721 -0.275 -1.446
H 2.629 3.857 -1.253 -2.006 -1.748 0.342
H 0.194 3.405 -1.887 -0.716 -0.356 -0.305
H -0.678 1.415 -2.129 1.060 -2.482 0.858

O=C(Cc1cccs1)OC(=O)C[C@H]1CO1

Energy above the relaxed shape: 10.039 eV

25
positions, forces
O -3.546 -0.559 -1.702 -9.861 -4.006 -5.226
C -2.618 -0.159 -1.296 8.855 1.724 7.435
C -1.949 1.131 -1.464 1.732 -12.127 -19.015
C -0.632 0.893 -1.940 7.042 1.847 3.988
C 0.649 1.311 -1.086 -14.918 4.079 5.863
C 1.731 0.984 -1.492 14.007 -5.339 -5.905
C 1.710 0.144 -2.768 -2.123 1.944 2.343
S -0.093 0.048 -3.244 3.310 -0.515 -0.193
O -1.920 -1.033 -0.317 1.229 1.523 1.063
C -1.227 -0.365 0.931 -11.741 6.778 -6.657
O -1.848 0.618 1.337 2.616 -2.145 -0.178
C -0.292 -1.145 1.318 9.270 -4.175 4.363
C 0.581 -0.381 2.406 -3.965 -3.377 3.206
C 1.957 -0.839 2.611 1.413 0.288 7.702
O 1.676 0.333 2.126 -0.491 6.239 -4.534
H -2.122 1.667 -0.864 -3.565 13.316 14.612
H -2.342 1.453 -2.539 -0.580 0.162 2.421
H 0.474 1.855 0.011 0.256 -1.338 -3.188
H 2.820 1.186 -0.911 -3.204 -0.587 -1.832
H 2.572 -0.250 -3.307 -0.720 0.079 -0.150
H 0.416 -1.617 0.638 -0.372 0.667 -0.887
H -0.781 -2.041 1.671 -0.146 -0.269 0.960
H -0.109 -0.163 3.330 1.774 0.257 -1.727
H 2.545 -0.524 3.656 -1.584 -2.261 -2.174
H 2.351 -1.533 2.016 1.768 -2.763 -2.291